Calculated reaction thermochemistry (gas phase, 298.15 K, ±0.8 kcal/mol):

{"reaction": "CC(C)(Cl)c1ccc2cc(N)oc2c1 + Cl (hydrogen chloride) ⇌ CC(C)c1ccc2cc(N)oc2c1 + ClCl (chlorine)", "type": "reverse of the chlorination of a saturated carbon", "heat_of_reaction_kcal_per_mol": 31.5}